Conformers (calculated, gas phase, atoms numbered as in the SMILES, hydrogens last, machine-learned potential, ±0.1 kcal/mol)

**Nc1ccccc1CC(=O)[C@@H]1CCCC[C@H]2CCSC[C@H]2C1**

{"conformer": "1", "shape": "H23-N1-C2-C3 -16°; C6-C7-C8-C9 105°; C7-C8-C9-O10 95°; C8-C9-C11-C12 -80°; C15 on C16 equatorial; C22 on C21 axial; hydrogen bond N1-H···O10 2.08 Å", "energy_above_the_lowest_kcal_per_mol": 0.00}
{"conformer": "2", "shape": "H23-N1-C2-C3 159°; C6-C7-C8-C9 112°; C7-C8-C9-O10 132°; C8-C9-C11-C12 -132°; C15 on C16 equatorial; C22 on C21 axial", "energy_above_the_lowest_kcal_per_mol": 0.39}
{"conformer": "3", "shape": "H23-N1-C2-C3 -143°; C6-C7-C8-C9 108°; C7-C8-C9-O10 70°; C8-C9-C11-C12 49°; C15 on C16 equatorial; C22 on C21 axial; hydrogen bond N1-H···O10 1.99 Å", "energy_above_the_lowest_kcal_per_mol": 1.93}
{"conformer": "4", "shape": "H23-N1-C2-C3 -146°; C6-C7-C8-C9 57°; C7-C8-C9-O10 -149°; C8-C9-C11-C12 -178°; C15 on C16 equatorial; C22 on C21 axial", "energy_above_the_lowest_kcal_per_mol": 1.97}
{"conformer": "5", "shape": "H23-N1-C2-C3 -18°; C6-C7-C8-C9 112°; C7-C8-C9-O10 105°; C8-C9-C11-C12 89°; C15 on C16 equatorial; C22 on C21 axial; hydrogen bond N1-H···O10 2.09 Å", "energy_above_the_lowest_kcal_per_mol": 2.31}

**Nc1ccccc1C[C@@H]1Cc2cc(/N=N\c3cnncn3)nnc21**

{"conformer": "1", "shape": "H25-N1-C2-C3 148°; C6-C7-C8-C9 85°; C7-C8-C9-C10 46°; C12-C13-N14-N15 141°; N14-N15-C16-C17 128°", "energy_above_the_lowest_kcal_per_mol": 0.00}
{"conformer": "2", "shape": "H25-N1-C2-C3 21°; C6-C7-C8-C9 106°; C7-C8-C9-C10 -74°; C12-C13-N14-N15 139°; N14-N15-C16-C17 129°", "energy_above_the_lowest_kcal_per_mol": 0.18}
{"conformer": "3", "shape": "H25-N1-C2-C3 -5°; C6-C7-C8-C9 91°; C7-C8-C9-C10 -166°; C12-C13-N14-N15 140°; N14-N15-C16-C17 129°; hydrogen bond N1-H···N23 2.11 Å", "energy_above_the_lowest_kcal_per_mol": 0.41}

**Nc1ccccc1CCC[C@@H]1CC[C@@H]2NCCC[C@@H]2C1**

{"conformer": "1", "shape": "H21-N1-C2-C3 -151°; C6-C7-C8-C9 98°; C7-C8-C9-C10 175°; C8-C9-C10-C11 176°; C9-C10-C11-C12 -175°", "energy_above_the_lowest_kcal_per_mol": 0.00}
{"conformer": "2", "shape": "H21-N1-C2-C3 -21°; C6-C7-C8-C9 99°; C7-C8-C9-C10 -64°; C8-C9-C10-C11 -173°; C9-C10-C11-C12 -62°", "energy_above_the_lowest_kcal_per_mol": 0.11}
{"conformer": "3", "shape": "H21-N1-C2-C3 151°; C6-C7-C8-C9 -96°; C7-C8-C9-C10 -178°; C8-C9-C10-C11 176°; C9-C10-C11-C12 -173°", "energy_above_the_lowest_kcal_per_mol": 0.12}
{"conformer": "4", "shape": "H21-N1-C2-C3 154°; C6-C7-C8-C9 103°; C7-C8-C9-C10 -68°; C8-C9-C10-C11 174°; C9-C10-C11-C12 -177°", "energy_above_the_lowest_kcal_per_mol": 0.24}